**Electron affinities of radicals (calculated, isolated molecules, 298.15 K, from a machine-learned potential, ±0.5 kcal/mol)**

radical: anion; electron affinity (kcal/mol)
[CH2]C(=O)Nc1cc(N)ccn1: [CH2-]C(=O)Nc1cc(N)ccn1; 45.0
[CH2]C(=O)Nc1cc(Cc2ccccc2)ccn1: [CH2-]C(=O)Nc1cc(Cc2ccccc2)ccn1; 47.9
[CH2]C(=O)Nc1cc(CO)ccn1: [CH2-]C(=O)Nc1cc(CO)ccn1; 49.0
[CH2]C(=O)Nc1cc(S)ccn1: [CH2-]C(=O)Nc1cc(S)ccn1; 49.7
[CH2]C(=O)Nc1cc([N+](=O)[O-])ccn1: [CH2-]C(=O)Nc1cc([N+](=O)[O-])ccn1; 56.0
CC(=O)Nc1cc([NH])ccn1: CC(=O)Nc1cc([NH-])ccn1; 56.5
[CH2]C(=O)Nc1ccnc(Br)c1: [CH2-]C(=O)Nc1ccnc(Br)c1; 56.6
CC(=O)Nc1cc(C[O])ccn1: CC(=O)Nc1cc(C[O-])ccn1; 57.3
CC(=O)[N]c1cc(N)ccn1: CC(=O)[N-]c1cc(N)ccn1; 65.8
CC(=O)[N]c1cc(Cc2ccccc2)ccn1: CC(=O)[N-]c1cc(Cc2ccccc2)ccn1; 68.7
CC(=O)Nc1cc([S])ccn1: CC(=O)Nc1cc([S-])ccn1; 68.9
CC(=O)[N]c1cc(S)ccn1: CC(=O)[N-]c1cc(S)ccn1; 69.5
CC(=O)[N]c1cc(CO)ccn1: CC(=O)[N-]c1cc(CO)ccn1; 70.2
CC(=O)[N]c1ccnc(Br)c1: CC(=O)[N-]c1ccnc(Br)c1; 79.8
CC(=O)[N]c1cc([N+](=O)[O-])ccn1: CC(=O)[N-]c1cc([N+](=O)[O-])ccn1; 79.9